# Tautomers, computed (isolated molecules, 298.15 K, ±2 kJ/mol)

tautomer A: tautomer B | ΔH (A to B) (kJ/mol) | ΔG (A to B) (kJ/mol)
C#CCC(C)N=O: C#CCC(C)=NO | -71.8 | -69.6
C#CCC(CC1CCC1)N=O: C#CCC(CC1CCC1)=NO | -70.7 | -69.1
C#CCC(Cc1cccs1)N=O: C#CCC(Cc1cccs1)=NO | -68.0 | -68.3
C#CCC(N=O)c1ccc(OC)cc1: C#CCC(=NO)c1ccc(OC)cc1 | -74.1 | -72.8
C#CCCC(CC=C)N=O: C#CCCC(CC=C)=NO | -73.4 | -70.8
C#CCCC(N=O)P(C)C: C#CCCC(=NO)P(C)C | -63.2 | -63.7